## Calculated conformers (gas phase, atoms numbered as in the SMILES, hydrogens last, ±0.4 kJ/mol)

### CC(=O)O/C=C(\C)C1CC1

| conformer | shape | energy above the lowest (kJ/mol) |
| --- | --- | --- |
| 1 | C1-C2-O4-C5 -180°; C2-O4-C5-C6 -176°; C5-C6-C8-C9 -28° | 0.0 |
| 2 | C1-C2-O4-C5 -176°; C2-O4-C5-C6 -166°; C5-C6-C8-C9 -27° | 0.5 |
| 3 | C1-C2-O4-C5 180°; C2-O4-C5-C6 -180°; C5-C6-C8-C9 36° | 7.7 |

### CN(C)[C@H](c1ccccc1)[C@@H]1CO1

| conformer | shape | energy above the lowest (kJ/mol) |
| --- | --- | --- |
| 1 | C1-N2-C4-C5 177°; N2-C4-C5-C6 -46°; N2-C4-C11-C12 -100° | 0.0 |
| 2 | C1-N2-C4-C5 -61°; N2-C4-C5-C6 -72°; N2-C4-C11-C12 160° | 2.3 |
| 3 | C1-N2-C4-C5 171°; N2-C4-C5-C6 135°; N2-C4-C11-C12 137° | 3.9 |
| 4 | C1-N2-C4-C5 68°; N2-C4-C5-C6 36°; N2-C4-C11-C12 -88° | 6.5 |
| 5 | C1-N2-C4-C5 -171°; N2-C4-C5-C6 -56°; N2-C4-C11-C12 23° | 7.7 |

### C[Si](C)(C)c1cccc(NC(=O)c2cccnc2)c1

| conformer | shape | energy above the lowest (kJ/mol) |
| --- | --- | --- |
| 1 | C1-Si2-C5-C6 -115°; C8-C9-N10-C11 -168°; C9-N10-C11-O12 0°; N10-C11-C13-C14 -153° | 0.0 |
| 2 | C1-Si2-C5-C6 179°; C8-C9-N10-C11 13°; C9-N10-C11-O12 0°; N10-C11-C13-C14 -155° | 0.2 |
| 3 | C1-Si2-C5-C6 -47°; C8-C9-N10-C11 -172°; C9-N10-C11-O12 1°; N10-C11-C13-C14 -156° | 0.5 |
| 4 | C1-Si2-C5-C6 1°; C8-C9-N10-C11 13°; C9-N10-C11-O12 0°; N10-C11-C13-C14 -155° | 0.6 |
| 5 | C1-Si2-C5-C6 171°; C8-C9-N10-C11 -10°; C9-N10-C11-O12 -1°; N10-C11-C13-C14 -30° | 3.8 |

### N#C[C@H](CO)c1ccc(N)cc1

| conformer | shape | energy above the lowest (kJ/mol) |
| --- | --- | --- |
| 1 | C2-C3-C4-O5 176°; C3-C4-O5-H16 63°; C2-C3-C6-C7 -146°; C8-C9-N10-H19 26° | 0.0 |
| 2 | C2-C3-C4-O5 60°; C3-C4-O5-H16 -67°; C2-C3-C6-C7 -152°; C8-C9-N10-H19 26° | 0.2 |
| 3 | C2-C3-C4-O5 -65°; C3-C4-O5-H16 -59°; C2-C3-C6-C7 30°; C8-C9-N10-H19 25° | 4.2 |
| 4 | C2-C3-C4-O5 64°; C3-C4-O5-H16 -157°; C2-C3-C6-C7 -153°; C8-C9-N10-H19 157° | 7.7 |
| 5 | C2-C3-C4-O5 170°; C3-C4-O5-H16 168°; C2-C3-C6-C7 -148°; C8-C9-N10-H19 157° | 8.4 |